# Tautomers, calculated (gas phase, 298.15 K, ±1.2 kJ/mol)

| tautomer A | tautomer B | ΔH (A to B) (kJ/mol) | ΔG (A to B) (kJ/mol) |
| --- | --- | --- | --- |
| OC1=NOCC1 | O=C1CCON1 | -12 | -12 |
| OC1=NOCC1 | OC1=CCON1 | 85 | 83 |